**Vibrations (computed, gas phase, harmonic)**

CNc1onnc1F, C3H4FN3O:

Harmonic vibrations (cm^-1): 85, 143, 173, 266, 314, 343, 466, 520, 629, 646, 663, 697, 800, 969, 1073, 1150, 1164, 1249, 1321, 1409, 1456, 1490, 1502, 1513, 1536, 1719, 3040, 3126, 3164, 3627
Zero-point energy: 217 kJ/mol
Entropy at 298.15 K (vibrations below 60 cm^-1 counted as 60): 354.8 J/(mol K)
Rotational constants (GHz): 3.549, 1.877, 1.243

CNc1onnc1N(N)C(=O)Nc1nc(Cl)nnc1N(C)C, C9H13ClN10O2:

Harmonic vibrations (cm^-1): 18, 23, 42, 67, 70, 75, 92, 108, 130, 148, 155, 167, 196, 206, 219, 234, 253, 266, 286, 300, 317, 328, 336, 361, 377, 407, 427, 448, 518, 530, 563, 586, 624, 633, 656, 657, 672, 692, 714, 741, 746, 759, 805, 816, 857, 957, 980, 992, 1008, 1039, 1076, 1086, 1105, 1124, 1145, 1159, 1165, 1186, 1190, 1216, 1271, 1282, 1299, 1309, 1347, 1358, 1389, 1417, 1442, 1448, 1455, 1484, 1488, 1492, 1502, 1505, 1508, 1511, 1525, 1532, 1536, 1573, 1607, 1700, 1708, 1767, 3004, 3024, 3040, 3100, 3106, 3123, 3144, 3154, 3163, 3471, 3515, 3546, 3549
Zero-point energy: 685 kJ/mol
Entropy at 298.15 K (vibrations below 60 cm^-1 counted as 60): 636.8 J/(mol K)
Rotational constants (GHz): 0.403, 0.145, 0.110

CNc1sccc1C(=O)SCCOc1ccccc1, C14H15NO2S2:

Harmonic vibrations (cm^-1): 22, 32, 34, 52, 57, 83, 93, 132, 150, 162, 185, 205, 227, 272, 287, 292, 292, 338, 402, 423, 490, 492, 506, 521, 532, 559, 574, 583, 622, 624, 669, 706, 708, 734, 759, 766, 771, 784, 804, 847, 852, 894, 916, 984, 998, 1014, 1039, 1045, 1054, 1056, 1072, 1083, 1108, 1123, 1159, 1169, 1202, 1222, 1233, 1251, 1256, 1284, 1322, 1346, 1350, 1366, 1403, 1408, 1419, 1463, 1474, 1491, 1494, 1518, 1522, 1536, 1562, 1602, 1637, 1648, 1654, 3017, 3063, 3072, 3082, 3120, 3148, 3153, 3180, 3188, 3202, 3209, 3213, 3216, 3263, 3554
Zero-point energy: 698 kJ/mol
Entropy at 298.15 K (vibrations below 60 cm^-1 counted as 60): 588.5 J/(mol K)
Rotational constants (GHz): 0.646, 0.142, 0.119